**Isomers (calculated, gas phase, 298.15 K)**

C4H6F3NO2Si (±2 kJ/mol)

| isomer | ΔH relative to the lowest isomer listed (kJ/mol) |
| --- | --- |
| N#CC[SiH2]OCOC(F)(F)F | 0.0 |
| O=C1N[C@H](OC(F)(F)F)[C@@H]1[SiH3] | 117.0 |
| O=C(C[SiH3])/N=C/OC(F)(F)F | 124.6 |
| O=C(CC(F)(F)F)O/N=C\[SiH3] | 251.3 |

C11H15N5O2 (±3 kJ/mol)

| isomer | ΔH relative to the lowest isomer listed (kJ/mol) |
| --- | --- |
| CC(=O)Nc1nnc(C#N)nc1[C@H](O)C(C)(C)C | 78.8 |
| NC(=O)n1nnnc1C(=O)[C@H]1CCC[C@H]2CC[C@H]21 | 125.9 |
| CC(C)[C@H](Oc1ncncn1)n1ccnc1CO | 0.0 |
| CC(=O)[C@H](COc1nc(C#N)n[nH]1)[C@@H]1CCCN1 | 97.0 |

C15H19Cl (±3 kJ/mol)

| isomer | ΔH relative to the lowest isomer listed (kJ/mol) |
| --- | --- |
| Clc1ccc([C@@H]2CC[C@@H](C3CC3)CC2)cc1 | 0.0 |
| CC(C)(C)/C=C(\c1ccc(Cl)cc1)C1CC1 | 75.6 |
| C=C[C@H](CCl)C[C@@H](C=C)c1ccc(C)cc1 | 52.4 |
| CC(C)(C)[C@H]1C[C@@H]1/C=C/c1ccc(Cl)cc1 | 51.0 |
| C=C[C@H](CC)C[C@@H](C=C)c1ccc(Cl)cc1 | 61.1 |
| Clc1ccc([C@H]2CC[C@H](C3CCC3)C2)cc1 | 17.4 |

C8H9FN4 (±1 kJ/mol)

| isomer | ΔH relative to the lowest isomer listed (kJ/mol) |
| --- | --- |
| N[C@H]1C[C@H]1/C=N\c1nccnc1F | 14.7 |
| N[C@H]1C[C@@H]1/C=N\c1nccnc1F | 13.6 |
| N[C@H]1C[C@H]1/C=N/c1nccnc1F | 3.9 |
| N[C@H]1C[C@@H]1/C=N/c1nccnc1F | 0.0 |

C10H14O (±0.9 kJ/mol)

| isomer | ΔH relative to the lowest isomer listed (kJ/mol) |
| --- | --- |
| C=CC/C=C/C=C\C=C/CO | 13.9 |
| C=CC/C=C/C=C/C=C/CO | 0.0 |
| C=CC/C=C/C=C/C=C\CO | 6.9 |
| C=CC/C=C/C=C\C=C\CO | 6.2 |

C12H19N5O3 (±1.3 kJ/mol)

| isomer | ΔH relative to the lowest isomer listed (kJ/mol) |
| --- | --- |
| OC[C@H]1N[C@]2(COc3ccn[nH]3)CCN(/C=N/O)C[C@H]12 | 0.0 |
| OC[C@H]1N[C@]2(COc3ccn[nH]3)CCN(/C=N/O)C[C@@H]12 | 88.6 |
| OC[C@H]1N[C@@]2(COc3ccn[nH]3)CCN(/C=N/O)C[C@H]12 | 55.7 |
| OC[C@H]1N[C@]2(COc3ccn[nH]3)CCN(/C=N\O)C[C@@H]12 | 102.6 |